# Bonds broken and formed, computed (gas phase, 298.15 K, bond dissociation enthalpies in kJ/mol, ±2 kJ/mol)

CC(=O)OC(=O)CC1CO1 + Br → CC(=O)Br + O=C(O)CC1CO1; broken C-O in CC(=O)OC(=O)CC1CO1 382.0, Br-H in Br 364.7; formed C-Br in CC(=O)Br 290.0, O-H in O=C(O)CC1CO1 461.9; ΔH 746.7 - 751.9 = -5.2 kJ/mol